**Enthalpies of homolysis of CS(=O)(=O)CNc1cccc(C(=O)O)c1 (computed, isolated molecules, 298.15 K, ±0.6 kcal/mol)**

| bond | radicals formed | enthalpy of homolysis (kcal/mol) |
| --- | --- | --- |
| C-S | methyl radical ([CH3]) + O=C(O)c1cccc(NC[S](=O)=O)c1 | 68.8 |
| C-S | C[S](=O)=O + [CH2]Nc1cccc(C(=O)O)c1 | 63.3 |
| C-N | [CH2]S(C)(=O)=O + [NH]c1cccc(C(=O)O)c1 | 77.4 |
| C-N | CS(=O)(=O)C[NH] + O=C(O)c1c[c]ccc1 | 102.2 |
| C-C | CS(=O)(=O)CNc1c[c]ccc1 + O=[C]O | 107.0 |
| C-O | CS(=O)(=O)CNc1cccc([C]=O)c1 + hydroxyl radical ([OH]) | 110.0 |
| C-H | [CH2]S(=O)(=O)CNc1cccc(C(=O)O)c1 + hydrogen atom ([H]) | 104.1 |
| C-H | CS(=O)(=O)[CH]Nc1cccc(C(=O)O)c1 + hydrogen atom ([H]) | 88.4 |
| N-H | CS(=O)(=O)C[N]c1cccc(C(=O)O)c1 + hydrogen atom ([H]) | 90.0 |
| C-H | CS(=O)(=O)CNc1[c]ccc(C(=O)O)c1 + hydrogen atom ([H]) | 112.7 |
| C-H | CS(=O)(=O)CNc1c[c]cc(C(=O)O)c1 + hydrogen atom ([H]) | 113.1 |
| C-H | CS(=O)(=O)CNc1cc[c]c(C(=O)O)c1 + hydrogen atom ([H]) | 115.1 |
| O-H | CS(=O)(=O)CNc1cccc(C([O])=O)c1 + hydrogen atom ([H]) | 110.0 |
| C-H | CS(=O)(=O)CNc1[c]c(C(=O)O)ccc1 + hydrogen atom ([H]) | 113.9 |